Vibrations (calculated, gas phase, harmonic)

C=CO[C@@H](/C=C\C(=C)C)CCO, C10H16O2

Frequencies (harmonic, cm-1): 29, 46, 71, 93, 127, 158, 180, 191, 246, 266, 284, 297, 371, 390, 416, 465, 493, 505, 564, 611, 696, 706, 722, 792, 800, 831, 842, 907, 916, 952, 988, 990, 998, 1003, 1032, 1056, 1066, 1096, 1113, 1135, 1217, 1230, 1250, 1271, 1322, 1349, 1354, 1369, 1389, 1399, 1406, 1433, 1446, 1455, 1467, 1470, 1497, 1510, 1520, 1650, 1680, 1694, 2987, 3037, 3046, 3084, 3096, 3100, 3103, 3129, 3140, 3148, 3161, 3182, 3205, 3239, 3278, 3809
Zero-point energy: 152.3 kcal/mol
Entropy at 298.15 K (vibrations below 60 cm^-1 counted as 60): 480.7 J/(mol K)
Rotational constants (GHz): 1.303, 0.553, 0.452

C=CO[C@@H](/C=C/C(=C)C)Cc1ccccc1, C15H18O

Frequencies (harmonic, cm-1): 24, 30, 49, 61, 70, 109, 129, 168, 184, 215, 219, 239, 274, 331, 380, 396, 413, 434, 481, 507, 521, 552, 612, 629, 666, 709, 711, 718, 772, 807, 833, 846, 859, 862, 892, 909, 933, 974, 987, 990, 996, 997, 1004, 1007, 1019, 1042, 1046, 1053, 1068, 1102, 1142, 1172, 1200, 1220, 1232, 1240, 1253, 1315, 1321, 1333, 1348, 1357, 1365, 1375, 1390, 1417, 1448, 1450, 1479, 1488, 1489, 1505, 1534, 1632, 1654, 1664, 1678, 1705, 3021, 3035, 3051, 3097, 3101, 3126, 3133, 3146, 3169, 3174, 3180, 3183, 3189, 3197, 3202, 3206, 3237, 3280
Zero-point energy: 181.5 kcal/mol
Entropy at 298.15 K (vibrations below 60 cm^-1 counted as 60): 535.6 J/(mol K)
Rotational constants (GHz): 0.619, 0.384, 0.272

C=CO[C@@H](/C=C\C(=C)C)Cc1ccccc1, C15H18O

Frequencies (harmonic, cm-1): 34, 42, 66, 71, 78, 106, 154, 172, 196, 229, 281, 285, 296, 353, 368, 391, 410, 415, 457, 509, 579, 582, 625, 629, 697, 708, 709, 713, 765, 790, 815, 827, 835, 860, 887, 912, 926, 975, 988, 990, 995, 1005, 1006, 1018, 1020, 1036, 1050, 1053, 1069, 1094, 1118, 1172, 1191, 1200, 1230, 1239, 1284, 1311, 1332, 1349, 1353, 1358, 1366, 1377, 1405, 1435, 1449, 1474, 1488, 1495, 1497, 1512, 1533, 1631, 1653, 1654, 1674, 1701, 3035, 3052, 3104, 3106, 3120, 3127, 3134, 3146, 3155, 3166, 3177, 3179, 3188, 3196, 3202, 3207, 3236, 3270
Zero-point energy: 182.1 kcal/mol
Entropy at 298.15 K (vibrations below 60 cm^-1 counted as 60): 524.9 J/(mol K)
Rotational constants (GHz): 0.614, 0.457, 0.325

C=CO[C@@H](/C=C/C(=C)C)S(C)(=O)=O, C9H14O3S

Frequencies (harmonic, cm-1): 34, 39, 51, 70, 93, 128, 167, 172, 204, 209, 218, 235, 265, 301, 319, 375, 437, 443, 474, 493, 529, 562, 668, 688, 699, 717, 828, 854, 860, 887, 919, 928, 956, 972, 978, 998, 1008, 1045, 1050, 1068, 1148, 1174, 1205, 1254, 1290, 1324, 1340, 1346, 1351, 1369, 1373, 1418, 1436, 1450, 1453, 1465, 1491, 1506, 1664, 1700, 1702, 3018, 3036, 3066, 3098, 3135, 3147, 3173, 3176, 3179, 3183, 3198, 3204, 3239, 3279
Zero-point energy: 136.6 kcal/mol
Entropy at 298.15 K (vibrations below 60 cm^-1 counted as 60): 517.8 J/(mol K)
Rotational constants (GHz): 0.938, 0.457, 0.345

C=CO[C@@H](/C=C/C(=C)C)c1ccco1, C12H14O2

Frequencies (harmonic, cm-1): 28, 37, 66, 75, 84, 143, 174, 188, 215, 228, 249, 281, 315, 422, 450, 473, 509, 582, 609, 642, 696, 709, 710, 748, 776, 828, 842, 852, 880, 886, 898, 914, 950, 970, 989, 996, 1004, 1015, 1032, 1050, 1068, 1091, 1108, 1170, 1222, 1231, 1258, 1281, 1326, 1336, 1350, 1362, 1379, 1416, 1445, 1449, 1450, 1490, 1506, 1542, 1641, 1664, 1678, 1707, 3008, 3035, 3098, 3132, 3145, 3155, 3176, 3177, 3206, 3237, 3260, 3271, 3272, 3293
Zero-point energy: 144.6 kcal/mol
Entropy at 298.15 K (vibrations below 60 cm^-1 counted as 60): 497.0 J/(mol K)
Rotational constants (GHz): 0.970, 0.453, 0.339

C=CO[C@@H](/C=C/C(=O)O)B(O)O, C6H9BO5

Frequencies (harmonic, cm-1): 41, 50, 67, 84, 121, 146, 158, 203, 245, 266, 303, 392, 445, 489, 522, 578, 599, 607, 636, 656, 698, 709, 751, 837, 847, 898, 904, 979, 985, 1005, 1011, 1024, 1059, 1095, 1159, 1208, 1236, 1270, 1310, 1336, 1358, 1384, 1407, 1443, 1473, 1682, 1708, 1799, 3003, 3174, 3181, 3209, 3219, 3276, 3775, 3821, 3858
Zero-point energy: 99.6 kcal/mol
Entropy at 298.15 K (vibrations below 60 cm^-1 counted as 60): 471.2 J/(mol K)
Rotational constants (GHz): 1.108, 0.578, 0.439